Enthalpies of homolysis of COC(=O)c1ccnc(-c2ccccc2)c1 (calculated, isolated molecules, 298.15 K, ±0.6 kcal/mol)

bond	radicals formed	enthalpy of homolysis (kcal/mol)
C-O	methyl radical, [CH3] + [O]C(=O)c1ccnc(-c2ccccc2)c1	88.6
C-O	methoxy radical, C[O] + O=[C]c1ccnc(-c2ccccc2)c1	101.6
C-C	CO[C]=O + [c]1ccnc(-c2ccccc2)c1	106.0
C-C	COC(=O)c1c[c]ncc1 + phenyl radical, [c]1ccccc1	114.7
C-H	[CH2]OC(=O)c1ccnc(-c2ccccc2)c1 + hydrogen atom, [H]	99.4
C-H	COC(=O)c1[c]cnc(-c2ccccc2)c1 + hydrogen atom, [H]	114.8
C-H	COC(=O)c1c[c]nc(-c2ccccc2)c1 + hydrogen atom, [H]	107.3
C-H	COC(=O)c1ccnc(-c2[c]cccc2)c1 + hydrogen atom, [H]	111.7
C-H	COC(=O)c1ccnc(-c2c[c]ccc2)c1 + hydrogen atom, [H]	112.6
C-H	COC(=O)c1ccnc(-c2cc[c]cc2)c1 + hydrogen atom, [H]	112.9
C-H	COC(=O)c1[c]c(-c2ccccc2)ncc1 + hydrogen atom, [H]	112.7